Bond strengths (computed, isolated molecules, 298.15 K, from a machine-learned potential, ±0.5 kcal/mol)

N=CC=CB(O)O

bond: radicals formed; bond dissociation enthalpy (kcal/mol)
C-C: [CH]=N + [CH]=CB(O)O; 103.2
C-B: [CH]=CC=N + O[B]O; 118.7
B-O: N=CC=C[B]O + hydroxyl radical, [OH]; 149.7
N-H: [N]=CC=CB(O)O + hydrogen atom, [H]; 93.5
C-H: N=[C]C=CB(O)O + hydrogen atom, [H]; 94.2
C-H: N=C[C]=CB(O)O + hydrogen atom, [H]; 105.1
C-H: N=CC=[C]B(O)O + hydrogen atom, [H]; 105.4
O-H: N=CC=CB([O])O + hydrogen atom, [H]; 116.6

Cc1c(C#N)cccc1NCc1ccnc(B(O)O)n1

C-C: methyl radical, [CH3] + N#Cc1[c]c(NCc2ccnc(B(O)O)n2)ccc1; 107.4
C-C: Cc1[c]cccc1NCc1ccnc(B(O)O)n1 + [C]#N; 134.4
C-N: Cc1[c]cccc1C#N + [NH]Cc1ccnc(B(O)O)n1; 102.4
C-N: Cc1c([NH])cccc1C#N + [CH2]c1ccnc(B(O)O)n1; 64.1
C-C: [CH2]Nc1cccc(C#N)c1C + OB(O)c1n[c]ccn1; 91.1
C-B: Cc1c(C#N)cccc1NCc1ccn[c]n1 + O[B]O; 114.7
B-O: Cc1c(C#N)cccc1NCc1ccnc([B]O)n1 + hydroxyl radical, [OH]; 153.9
C-H: [CH2]c1c(C#N)cccc1NCc1ccnc(B(O)O)n1 + hydrogen atom, [H]; 89.0
C-H: Cc1c(C#N)[c]ccc1NCc1ccnc(B(O)O)n1 + hydrogen atom, [H]; 115.4
C-H: Cc1c(C#N)c[c]cc1NCc1ccnc(B(O)O)n1 + hydrogen atom, [H]; 113.3
C-H: Cc1c(NCc2ccnc(B(O)O)n2)[c]ccc1C#N + hydrogen atom, [H]; 112.7
N-H: Cc1c(C#N)cccc1[N]Cc1ccnc(B(O)O)n1 + hydrogen atom, [H]; 90.8
C-H: Cc1c(C#N)cccc1N[CH]c1ccnc(B(O)O)n1 + hydrogen atom, [H]; 75.4
C-H: Cc1c(C#N)cccc1NCc1[c]cnc(B(O)O)n1 + hydrogen atom, [H]; 114.4
C-H: Cc1c(C#N)cccc1NCc1c[c]nc(B(O)O)n1 + hydrogen atom, [H]; 107.6
O-H: Cc1c(C#N)cccc1NCc1ccnc(B([O])O)n1 + hydrogen atom, [H]; 119.0

C=CC(=C=O)CCC(C)=O

C-C: vinyl radical, [CH]=C + CC(=O)CC[C]=C=O; 105.5
C-C: C=C[C]=C=O + [CH2]CC(C)=O; 86.4
C-C: [CH2]C(=C=O)C=C + [CH2]C(C)=O; 75.9
C-C: [CH2]CC(=C=O)C=C + acetyl radical, C[C]=O; 85.1
C-C: C=CC(=C=O)CC[C]=O + methyl radical, [CH3]; 85.4
C-H: [CH]=CC(=C=O)CCC(C)=O + hydrogen atom, [H]; 112.7
C-H: C=[C]C(=C=O)CCC(C)=O + hydrogen atom, [H]; 105.0
C-H: C=CC(=C=O)[CH]CC(C)=O + hydrogen atom, [H]; 91.9
C-H: C=CC(=C=O)C[CH]C(C)=O + hydrogen atom, [H]; 93.3
C-H: [CH2]C(=O)CCC(=C=O)C=C + hydrogen atom, [H]; 96.4

CCN1CC(C(C)=O)CC1=O

C-C: methyl radical, [CH3] + [CH2]N1CC(C(C)=O)CC1=O; 82.8
C-N: ethyl radical, [CH2]C + CC(=O)C1C[N]C(=O)C1; 94.5
C-C: CCN1C[CH]CC1=O + acetyl radical, C[C]=O; 80.8
C-C: CCN1CC([C]=O)CC1=O + methyl radical, [CH3]; 85.3
C-H: [CH2]CN1CC(C(C)=O)CC1=O + hydrogen atom, [H]; 102.1
C-H: C[CH]N1CC(C(C)=O)CC1=O + hydrogen atom, [H]; 93.5
C-H: CCN1[CH]C(C(C)=O)CC1=O + hydrogen atom, [H]; 91.7
C-H: CCN1C[C](C(C)=O)CC1=O + hydrogen atom, [H]; 87.9
C-H: [CH2]C(=O)C1CC(=O)N(CC)C1 + hydrogen atom, [H]; 96.3
C-H: CCN1CC(C(C)=O)[CH]C1=O + hydrogen atom, [H]; 95.1

COc1ccc2c(SC)c[nH]c2c1

C-O: methyl radical, [CH3] + CSc1c[nH]c2cc([O])ccc12; 60.6
C-O: methoxy radical, C[O] + CSc1c[nH]c2c[c]ccc12; 101.4
C-S: COc1ccc2[c]c[nH]c2c1 + C[S]; 94.1
C-S: COc1ccc2c([S])c[nH]c2c1 + methyl radical, [CH3]; 61.3
C-H: [CH2]Oc1ccc2c(SC)c[nH]c2c1 + hydrogen atom, [H]; 97.2
C-H: COc1[c]cc2c(SC)c[nH]c2c1 + hydrogen atom, [H]; 113.2
C-H: COc1c[c]c2c(SC)c[nH]c2c1 + hydrogen atom, [H]; 113.7
C-H: [CH2]Sc1c[nH]c2cc(OC)ccc12 + hydrogen atom, [H]; 94.3
C-H: COc1ccc2c(SC)[c][nH]c2c1 + hydrogen atom, [H]; 116.3
N-H: COc1ccc2c(c1)[N]C=C2SC + hydrogen atom, [H]; 84.5
C-H: COc1[c]c2[nH]cc(SC)c2cc1 + hydrogen atom, [H]; 113.7

OC1CCN(O)CC1

C-O: hydroxyl radical, [OH] + ON1CC[CH]CC1; 95.7
N-O: OC1CC[N]CC1 + hydroxyl radical, [OH]; 63.3
O-H: [O]C1CCN(O)CC1 + hydrogen atom, [H]; 106.0
C-H: O[C]1CCN(O)CC1 + hydrogen atom, [H]; 94.4
C-H: OC1[CH]CN(O)CC1 + hydrogen atom, [H]; 100.9
C-H: OC1C[CH]N(O)CC1 + hydrogen atom, [H]; 95.2
O-H: [O]N1CCC(O)CC1 + hydrogen atom, [H]; 74.6

Clc1nc(Cc2ccccc2)c[nH]1

C-Cl: chlorine atom, [Cl] + [c]1nc(Cc2ccccc2)c[nH]1; 98.1
C-C: Clc1n[c]c[nH]1 + benzyl radical, [CH2]c1ccccc1; 97.4
C-C: [CH2]c1c[nH]c(Cl)n1 + phenyl radical, [c]1ccccc1; 91.5
C-H: Clc1nc([CH]c2ccccc2)c[nH]1 + hydrogen atom, [H]; 82.0
C-H: Clc1nc(Cc2[c]cccc2)c[nH]1 + hydrogen atom, [H]; 112.0
C-H: Clc1nc(Cc2c[c]ccc2)c[nH]1 + hydrogen atom, [H]; 112.4
C-H: Clc1nc(Cc2cc[c]cc2)c[nH]1 + hydrogen atom, [H]; 112.8
C-H: Clc1nc(Cc2ccccc2)[c][nH]1 + hydrogen atom, [H]; 120.7
N-H: ClC1=NC(Cc2ccccc2)=C[N]1 + hydrogen atom, [H]; 89.5